Reaction energies, calculated (isolated molecules, 298.15 K, from a machine-learned potential, ±0.7 kcal/mol)

reaction	type	heat of reaction (kcal/mol)	ΔG (kcal/mol)
CC(=O)c1ccnc(C2CC2)n1 + chlorine (ClCl) -> CC(=O)c1ccnc(C2(Cl)CC2)n1 + hydrogen chloride (Cl)	chlorination of a saturated carbon	-26.0	-25.0
CC(=O)c1ccnc(C2CC2)n1 + methane (C) -> ethane (CC) + O=Cc1ccnc(C2CC2)n1	exchange of groups with methane	10.3	9.7
CC(=O)c1ccnc(C=O)n1 + nitric acid (O[N+](=O)[O-]) -> CC(=O)c1cc([N+](=O)[O-])nc(C=O)n1 + water (O)	nitration of the aromatic ring with nitric acid	-24.3	-23.0
CC(=O)c1ccnc(C=O)n1 + methanol (CO) -> COC(O)c1nccc(C(C)=O)n1	addition of methanol to the carbonyl group	-14.6	-1.6